Vibrations of CP(C)C[C@@H](N=O)C1CC1, C7H14NOP (computed, isolated molecules, harmonic)

Harmonic vibrations (cm^-1): 24, 59, 72, 99, 112, 181, 197, 222, 226, 251, 272, 309, 349, 431, 440, 577, 681, 724, 743, 766, 784, 830, 835, 866, 895, 908, 944, 964, 969, 1006, 1054, 1077, 1084, 1136, 1137, 1202, 1218, 1226, 1249, 1297, 1319, 1334, 1345, 1416, 1444, 1466, 1469, 1476, 1477, 1483, 1517, 1585, 3016, 3025, 3029, 3043, 3076, 3112, 3114, 3127, 3136, 3145, 3149, 3170, 3232, 3245
Zero-point energy: 528.6 kJ/mol
Entropy at 298.15 K (vibrations below 60 cm^-1 counted as 60): 464.4 J/(mol K)
Rotational constants (GHz): 1.905, 0.655, 0.524